# Computed deprotonation enthalpies (gas phase, 298.15 K, ±2 kJ/mol)

## CC(=O)OCN(C=O)CCCl

ion formed: atom, deprotonation enthalpy (kJ/mol)
[CH2-]C(=O)OCN(C=O)CCCl: C, 1487.7

## C=CC=CC(=O)NC(C)=O

C=CC=CC(=O)[N-]C(C)=O: N, 1443.4
C=CC=CC(=O)NC([CH2-])=O: C, 1496.4

## CC(=O)C1COC(=O)C1

[CH2-]C(=O)C1COC(=O)C1: C, 1467.6
CC(=O)[C-]1COC(=O)C1: C, 1472.4
CC(=O)C1[CH-]C(=O)OC1: C, 1494.4

## COC1CCC(C(N)=O)CC1

COC1CCC(C([NH-])=O)CC1: N, 1498.0
COC1CC[C-](C(N)=O)CC1: C, 1561.0

## C=CC1CCCC1NC(C)=O

C=CC1CCCC1[N-]C(C)=O: N, 1492.5
C=CC1CCCC1NC([CH2-])=O: C, 1567.4

## CC(=O)OCC(=O)Nc1cccc(N)c1

CC(=O)OCC(=O)[N-]c1cccc(N)c1: N, 1440.1
[CH2-]C(=O)OCC(=O)Nc1cccc(N)c1: C, 1478.2
CC(=O)OCC(=O)Nc1cccc([NH-])c1: N, 1502.0
CC(=O)O[CH-]C(=O)Nc1cccc(N)c1: C, 1519.0

## CC(=O)CNCN

CC(=O)[CH-]NCN: C, 1502.1
[CH2-]C(=O)CNCN: C, 1515.4
CC(=O)C[N-]CN: N, 1583.8
CC(=O)CNC[NH-]: N, 1618.2

## CC(=O)CC=CC(O)Oc1ccccc1

CC(=O)CC=CC([O-])Oc1ccccc1: O, 1450.0
CC(=O)[CH-]C=CC(O)Oc1ccccc1: C, 1451.1
[CH2-]C(=O)CC=CC(O)Oc1ccccc1: C, 1451.6